Bond lengths and angles (calculated, isolated molecules, atoms numbered as in the SMILES, hydrogens last)

O=C(CCC(=O)C(F)F)C(F)F:

bond: length (Å)
O1=C2: 1.206
C2-C3: 1.506
C3-C4: 1.514
C4-C5: 1.505
C5=O6: 1.206
C5-C7: 1.528
C7-F8: 1.358
C7-F9: 1.352
C2-C10: 1.528
C10-F11: 1.352
C10-F12: 1.358

angle: value (degrees)
O1-C2-C3: 124.3
O1-C2-C10: 119.1
C3-C2-C10: 116.6
C2-C3-C4: 111.7
C3-C4-C5: 111.7
C4-C5-O6: 124.3
C4-C5-C7: 116.6
O6-C5-C7: 119.0
C5-C7-F8: 108.6
C5-C7-F9: 109.9
F8-C7-F9: 107.5
C2-C10-F11: 109.9
C2-C10-F12: 108.5
F11-C10-F12: 107.5

O=C(CCC(=O)C1CC1)C1CC1:

bond: length (Å)
O1=C2: 1.216
C2-C3: 1.508
C3-C4: 1.511
C4-C5: 1.508
C5=O6: 1.216
C5-C7: 1.484
C7-C8: 1.514
C8-C9: 1.485
C2-C10: 1.484
C10-C11: 1.514
C11-C12: 1.485
C9-C7: 1.514
C12-C10: 1.514

angle: value (degrees)
O1-C2-C3: 122.3
O1-C2-C10: 121.6
C3-C2-C10: 116.2
C2-C3-C4: 113.0
C3-C4-C5: 113.1
C4-C5-O6: 122.3
C4-C5-C7: 116.2
O6-C5-C7: 121.6
C5-C7-C8: 116.7
C5-C7-C9: 116.8
C8-C7-C9: 58.8
C7-C8-C9: 60.6
C8-C9-C7: 60.6
C2-C10-C11: 116.8

O=C(CCC(=O)C1CC1)OC(F)(F)F:

bond: length (Å)
O1=C2: 1.191
C2-C3: 1.500
C3-C4: 1.514
C4-C5: 1.514
C5=O6: 1.215
C5-C7: 1.480
C7-C8: 1.516
C8-C9: 1.484
C2-O10: 1.385
O10-C11: 1.368
C11-F12: 1.324
C11-F13: 1.321
C11-F14: 1.322
C9-C7: 1.514

angle: value (degrees)
O1-C2-C3: 127.1
O1-C2-O10: 123.5
C3-C2-O10: 109.4
C2-C3-C4: 110.9
C3-C4-C5: 111.5
C4-C5-O6: 121.1
C4-C5-C7: 116.8
O6-C5-C7: 122.2
C5-C7-C8: 116.3
C5-C7-C9: 117.0
C8-C7-C9: 58.7
C7-C8-C9: 60.6
C8-C9-C7: 60.7
C2-O10-C11: 118.0

O=C(CCC(=O)C1CC1)c1ccc(Cl)cc1:

bond: length (Å)
O1=C2: 1.214
C2-C3: 1.515
C3-C4: 1.513
C4-C5: 1.513
C5=O6: 1.215
C5-C7: 1.482
C7-C8: 1.513
C8-C9: 1.485
C2-C10: 1.493
C10:C11: 1.396
C11:C12: 1.386
C12:C13: 1.391
C13-Cl14: 1.729
C13:C15: 1.388
C15:C16: 1.390
C9-C7: 1.515
C16:C10: 1.395

angle: value (degrees)
O1-C2-C3: 121.0
O1-C2-C10: 120.5
C3-C2-C10: 118.5
C2-C3-C4: 111.4
C3-C4-C5: 111.9
C4-C5-O6: 121.6
C4-C5-C7: 116.6
O6-C5-C7: 121.9
C5-C7-C8: 117.0
C5-C7-C9: 116.4
C8-C7-C9: 58.7
C7-C8-C9: 60.7
C8-C9-C7: 60.6
C2-C10-C11: 118.4

O=C(CCC(=O)C1CC1)c1ccc(F)cc1:

bond: length (Å)
O1=C2: 1.215
C2-C3: 1.516
C3-C4: 1.513
C4-C5: 1.513
C5=O6: 1.215
C5-C7: 1.482
C7-C8: 1.514
C8-C9: 1.485
C2-C10: 1.492
C10:C11: 1.395
C11:C12: 1.390
C12:C13: 1.382
C13-F14: 1.340
C13:C15: 1.386
C15:C16: 1.385
C9-C7: 1.514
C16:C10: 1.397

angle: value (degrees)
O1-C2-C3: 120.9
O1-C2-C10: 120.6
C3-C2-C10: 118.5
C2-C3-C4: 111.4
C3-C4-C5: 111.9
C4-C5-O6: 121.6
C4-C5-C7: 116.6
O6-C5-C7: 121.8
C5-C7-C8: 116.4
C5-C7-C9: 116.7
C8-C7-C9: 58.7
C7-C8-C9: 60.6
C8-C9-C7: 60.6
C2-C10-C11: 122.4

O=C(CCC(=O)C1CC1)c1ccc([N+](=O)[O-])cc1:

bond: length (Å)
O1=C2: 1.213
C2-C3: 1.514
C3-C4: 1.513
C4-C5: 1.514
C5=O6: 1.215
C5-C7: 1.481
C7-C8: 1.515
C8-C9: 1.485
C2-C10: 1.499
C10:C11: 1.396
C11:C12: 1.385
C12:C13: 1.388
C13-N14: 1.471
N14=O15: 1.222
N14-O16: 1.222
C13:C17: 1.385
C17:C18: 1.389
C9-C7: 1.513
C18:C10: 1.395

angle: value (degrees)
O1-C2-C3: 121.3
O1-C2-C10: 120.1
C3-C2-C10: 118.5
C2-C3-C4: 111.4
C3-C4-C5: 111.9
C4-C5-O6: 121.5
C4-C5-C7: 116.5
O6-C5-C7: 122.0
C5-C7-C8: 116.5
C5-C7-C9: 117.1
C8-C7-C9: 58.7
C7-C8-C9: 60.6
C8-C9-C7: 60.7
C2-C10-C11: 118.1